Computed bond dissociation enthalpy by substituent (gas phase, 298.15 K, machine-learned potential, ±2 kJ/mol)

| substituent | molecule | product | bond dissociation enthalpy (kJ/mol) |
| --- | --- | --- | --- |
| methoxy | COCNC(=O)OCSC | COCN[C]=O + CSC[O] | 397.2 |
| aminomethyl | CSCOC(=O)NCCN | CSC[O] + NCCN[C]=O | 400.0 |
| H | CNC(=O)OCSC | CN[C]=O + CSC[O] | 401.0 |
| acetyl | CSCOC(=O)NCC(C)=O | CSC[O] + CC(=O)CN[C]=O | 401.2 |
| amino | CSCOC(=O)NCN | CSC[O] + NCN[C]=O | 401.5 |
| formyl | CSCOC(=O)NCC=O | CSC[O] + O=[C]NCC=O | 402.9 |
| benzyl | CSCOC(=O)NCCc1ccccc1 | CSC[O] + O=[C]NCCc1ccccc1 | 403.0 |
| hydroxymethyl | CSCOC(=O)NCCO | CSC[O] + O=[C]NCCO | 403.1 |
| methoxycarbonyl | COC(=O)CNC(=O)OCSC | COC(=O)CN[C]=O + CSC[O] | 403.6 |
| cyclopropyl | CSCOC(=O)NCC1CC1 | CSC[O] + O=[C]NCC1CC1 | 404.2 |
| carboxy | CSCOC(=O)NCC(=O)O | CSC[O] + O=[C]NCC(=O)O | 404.5 |
| vinyl | C=CCNC(=O)OCSC | C=CCN[C]=O + CSC[O] | 404.8 |
| ethynyl | C#CCNC(=O)OCSC | C#CCN[C]=O + CSC[O] | 404.9 |
| dimethylamino | CSCOC(=O)NCN(C)C | CSC[O] + CN(C)CN[C]=O | 405.3 |
| ethyl | CCCNC(=O)OCSC | CCCN[C]=O + CSC[O] | 405.5 |
| phenyl | CSCOC(=O)NCc1ccccc1 | CSC[O] + O=[C]NCc1ccccc1 | 405.5 |
| methyl | CCNC(=O)OCSC | CCN[C]=O + CSC[O] | 405.6 |
| acetoxy | CSCOC(=O)NCOC(C)=O | CSC[O] + CC(=O)OCN[C]=O | 405.7 |
| mercapto | CSCOC(=O)NCS | CSC[O] + O=[C]NCS | 406.3 |
| acetamido | CSCOC(=O)NCNC(C)=O | CSC[O] + CC(=O)NCN[C]=O | 406.3 |
| isopropyl | CSCOC(=O)NCC(C)C | CSC[O] + CC(C)CN[C]=O | 406.5 |
| tert-butyl | CSCOC(=O)NCC(C)(C)C | CSC[O] + CC(C)(C)CN[C]=O | 406.9 |
| fluoro | CSCOC(=O)NCF | CSC[O] + O=[C]NCF | 407.3 |
| carbamoyl | CSCOC(=O)NCC(N)=O | CSC[O] + NC(=O)CN[C]=O | 407.5 |
| methylthio | CSCNC(=O)OCSC | CSCN[C]=O + CSC[O] | 407.9 |
| chloro | CSCOC(=O)NCCl | CSC[O] + O=[C]NCCl | 408.6 |
| cyano | CSCOC(=O)NCC#N | CSC[O] + N#CCN[C]=O | 410.0 |
| trifluoromethyl | CSCOC(=O)NCC(F)(F)F | CSC[O] + O=[C]NCC(F)(F)F | 410.1 |
| hydroxy | CSCOC(=O)NCO | CSC[O] + O=[C]NCO | 410.9 |
| bromo | CSCOC(=O)NCBr | CSC[O] + O=[C]NCBr | 412.8 |
| nitro | CSCOC(=O)NC[N+](=O)[O-] | CSC[O] + O=[C]NC[N+](=O)[O-] | 414.3 |
| methylsulfonyl | CSCOC(=O)NCS(C)(=O)=O | CSC[O] + CS(=O)(=O)CN[C]=O | 415.7 |